## Spiral of single atoms of N, N28, calculated

Start (Å):
N (-1.34, 0.05, -0.09); N (-1.16, -1.40, -0.01); N (0.02, -2.12, 0.08); N (1.59, -1.85, -0.02); N (2.61, -0.75, -0.10); N (2.81, 0.52, -0.07); N (2.39, 2.00, 0.08); N (1.34, 3.06, 0.03); N (0.18, 3.56, 0.03); N (-1.42, 3.43, 0.05); N (-2.79, 2.88, -0.06); N (-3.71, 1.62, -0.01); N (-4.15, 0.23, -0.07); N (-4.22, -1.08, 0.15); N (-3.77, -2.58, -0.06); N (-2.92, -3.55, -0.02); N (-1.53, -4.48, 0.02); N (-0.21, -4.89, 0.09); N (1.18, -4.94, 0.04); N (2.74, -4.38, -0.03); N (3.86, -3.64, -0.00); N (4.86, -2.44, 0.10); N (5.47, -1.11, -0.03); N (5.61, 0.21, -0.02); N (5.57, 1.72, -0.10); N (4.99, 3.15, -0.01); N (4.23, 4.20, -0.01); N (3.19, 5.38, 0.03)

Relaxed: N6, 2 N3 and 8 N2 (nitrogen)
Energy released: 62.7 eV, ±2%

Relaxed positions (Å):
N (-0.43, 1.25, 0.05); N (-1.08, 0.37, 0.14); N (0.76, -2.37, 0.90); N (0.54, -3.30, 0.36); N (2.83, -0.07, -0.45); N (3.62, 0.66, -0.22); N (2.07, 3.54, -0.21); N (0.95, 4.10, -0.26); N (-0.11, 4.48, -0.33); N (-3.38, 3.41, -0.26); N (-3.52, 4.41, -0.70); N (-6.12, 1.83, 0.30); N (-5.38, 0.91, 0.40); N (-4.65, 0.00, 0.49); N (-3.63, -3.07, -0.69); N (-2.88, -3.03, 0.11); N (-1.34, -5.92, -0.75); N (-0.31, -6.28, -0.32); N (0.73, -6.63, 0.11); N (4.14, -5.82, -0.17); N (3.61, -4.93, 0.20); N (6.34, -2.84, 0.92); N (5.59, -2.04, 0.78); N (7.42, 0.77, 0.19); N (7.14, 1.07, -0.83); N (5.25, 3.68, 0.14); N (4.17, 4.03, 0.07); N (3.06, 4.57, 0.02)

Heated to 2200 K, 1.5 ps at each temperature: 2 N3 and 11 N2